Effects of one substituent, calculated (isolated molecules, 298.15 K):

**Bond dissociation enthalpy (±1.8 kJ/mol)**

substituent: molecule, product, bond dissociation enthalpy (kJ/mol)
methoxy: COCC(O)CS, COCC(O)[CH]S + [H], 394
chloro: OC(CS)CCl, OC([CH]S)CCl + [H], 395
cyano: N#CCC(O)CS, N#CCC(O)[CH]S + [H], 397
methyl: CCC(O)CS, CCC(O)[CH]S + [H], 399
ethyl: CCCC(O)CS, CCCC(O)[CH]S + [H], 400
tert-butyl: CC(C)(C)CC(O)CS, CC(C)(C)CC(O)[CH]S + [H], 401
mercapto: OC(CS)CS, OC([CH]S)CS + [H], 401
phenyl: OC(CS)Cc1ccccc1, OC([CH]S)Cc1ccccc1 + [H], 402

**Hydrogenation of the C=N bond with [H][H] (±4 kJ/mol)**

substituent: molecule, product, reaction enthalpy (kJ/mol)
bromo: N=C(CC1CCC1)OCBr, NC(CC1CCC1)OCBr, -75
4-nitrophenyl: N=C(CC1CCC1)OCc1ccc([N+](=O)[O-])cc1, NC(CC1CCC1)OCc1ccc([N+](=O)[O-])cc1, -60
H: COC(=N)CC1CCC1, COC(N)CC1CCC1, -57
carboxy: N=C(CC1CCC1)OCC(=O)O, NC(CC1CCC1)OCC(=O)O, -57
chloromethyl: N=C(CC1CCC1)OCCCl, NC(CC1CCC1)OCCCl, -52
4-methoxyphenyl: COc1ccc(COC(=N)CC2CCC2)cc1, COc1ccc(COC(N)CC2CCC2)cc1, -50
methoxycarbonyl: COC(=O)COC(=N)CC1CCC1, COC(=O)COC(N)CC1CCC1, -49
2-furyl: N=C(CC1CCC1)OCc1ccco1, NC(CC1CCC1)OCc1ccco1, -49

**Proton affinity (±3 kJ/mol)**

substituent: molecule, product, proton affinity (kJ/mol)
ethynyl: C#CCC(=O)NCCCO, C#CCC(=[OH+])NCCCO, 912
mercapto: O=C(CS)NCCCO, OCCCNC(=[OH+])CS, 916
benzyl: O=C(CCc1ccccc1)NCCCO, OCCCNC(=[OH+])CCc1ccccc1, 918
H: CC(=O)NCCCO, CC(=[OH+])NCCCO, 933
acetyl: CC(=O)CC(=O)NCCCO, CC(=O)CC(=[OH+])NCCCO, 938
4-fluorophenyl: O=C(Cc1ccc(F)cc1)NCCCO, OCCCNC(=[OH+])Cc1ccc(F)cc1, 939
dimethylphosphino: CP(C)CC(=O)NCCCO, CP(C)CC(=[OH+])NCCCO, 940